## Vibrations (calculated, gas phase, harmonic)

### C/C=C(\C1CC1)N(C)C, C8H15N

Harmonic vibrations (cm^-1): 45, 97, 113, 162, 194, 222, 240, 269, 332, 340, 372, 411, 510, 544, 633, 711, 804, 820, 832, 894, 939, 964, 1006, 1056, 1059, 1077, 1081, 1092, 1122, 1126, 1134, 1180, 1204, 1209, 1231, 1260, 1342, 1355, 1415, 1434, 1443, 1470, 1472, 1493, 1498, 1500, 1506, 1509, 1513, 1528, 1693, 2957, 2965, 3025, 3079, 3080, 3085, 3128, 3136, 3142, 3145, 3149, 3151, 3186, 3229, 3243
Zero-point energy: 569.2 kJ/mol
Entropy at 298.15 K (vibrations below 60 cm^-1 counted as 60): 414.8 J/(mol K)
Rotational constants (GHz): 1.914, 1.481, 0.949

### C=C(C)[C@H]1CC(=O)NC1=O, C7H9NO2

Harmonic vibrations (cm^-1): 17, 64, 130, 158, 188, 258, 338, 414, 440, 480, 549, 570, 627, 639, 671, 719, 741, 810, 880, 925, 934, 949, 1007, 1049, 1064, 1081, 1184, 1198, 1249, 1297, 1310, 1320, 1362, 1376, 1420, 1457, 1469, 1496, 1503, 1709, 1802, 1844, 3030, 3084, 3089, 3090, 3134, 3136, 3148, 3238, 3624
Zero-point energy: 402.4 kJ/mol
Entropy at 298.15 K (vibrations below 60 cm^-1 counted as 60): 402.4 J/(mol K)
Rotational constants (GHz): 2.198, 1.045, 0.868

### N[C@H]1COC(=O)[C@@H]1S, C4H7NO2S

Harmonic vibrations (cm^-1): 69, 144, 197, 213, 260, 270, 315, 448, 492, 552, 636, 699, 817, 837, 863, 944, 976, 1017, 1074, 1133, 1150, 1184, 1189, 1223, 1264, 1311, 1348, 1386, 1446, 1526, 1665, 1850, 2692, 3027, 3050, 3074, 3154, 3507, 3600
Zero-point energy: 302.7 kJ/mol
Entropy at 298.15 K (vibrations below 60 cm^-1 counted as 60): 372.8 J/(mol K)
Rotational constants (GHz): 2.032, 1.862, 1.020

### CS[C@]1(OCCN)CCCCCO1, C9H19NO2S

Harmonic vibrations (cm^-1): 15, 60, 74, 100, 115, 144, 157, 198, 232, 243, 263, 276, 296, 312, 325, 371, 403, 445, 473, 480, 528, 628, 714, 744, 781, 838, 852, 865, 881, 889, 921, 930, 978, 980, 996, 1011, 1029, 1058, 1073, 1102, 1119, 1130, 1150, 1152, 1175, 1204, 1236, 1245, 1266, 1281, 1302, 1321, 1345, 1356, 1374, 1386, 1391, 1400, 1405, 1410, 1447, 1470, 1478, 1490, 1491, 1495, 1499, 1507, 1518, 1523, 1653, 2988, 3017, 3032, 3040, 3041, 3042, 3047, 3048, 3070, 3081, 3082, 3087, 3100, 3100, 3103, 3135, 3145, 3508, 3593
Zero-point energy: 743.2 kJ/mol
Entropy at 298.15 K (vibrations below 60 cm^-1 counted as 60): 502.9 J/(mol K)
Rotational constants (GHz): 0.864, 0.553, 0.407

### COc1ncc(F)c2c(CC(F)(F)F)cncc12, C11H8F4N2O

Harmonic vibrations (cm^-1): 37, 50, 61, 94, 121, 129, 191, 193, 213, 243, 258, 277, 325, 376, 413, 414, 456, 464, 474, 508, 539, 543, 582, 626, 639, 668, 696, 744, 764, 808, 816, 852, 922, 923, 936, 944, 988, 1066, 1097, 1118, 1163, 1185, 1189, 1203, 1211, 1252, 1286, 1295, 1304, 1317, 1336, 1396, 1416, 1422, 1437, 1447, 1487, 1494, 1499, 1509, 1552, 1602, 1644, 1668, 3062, 3094, 3144, 3171, 3173, 3177, 3199, 3205
Zero-point energy: 479.1 kJ/mol
Entropy at 298.15 K (vibrations below 60 cm^-1 counted as 60): 513.0 J/(mol K)
Rotational constants (GHz): 0.840, 0.275, 0.226

### CC(=O)/C=C\OC(C)=O, C6H8O3

Harmonic vibrations (cm^-1): 34, 47, 80, 113, 141, 200, 247, 320, 343, 414, 521, 586, 614, 625, 702, 790, 816, 936, 987, 998, 1033, 1051, 1072, 1093, 1236, 1262, 1287, 1397, 1410, 1422, 1469, 1479, 1484, 1486, 1693, 1730, 1835, 3054, 3067, 3128, 3142, 3167, 3187, 3204, 3229
Zero-point energy: 347.7 kJ/mol
Entropy at 298.15 K (vibrations below 60 cm^-1 counted as 60): 415.8 J/(mol K)
Rotational constants (GHz): 4.066, 0.815, 0.685